Conformers (computed, gas phase, atoms numbered as in the SMILES, hydrogens last, ±0.4 kJ/mol):

**CC(C)(C)COC(=O)[C@@H](O)C(N)=O**

conformer: shape, relative energy (kJ/mol)
1: C1-C2-C5-O6 -178°; C2-C5-O6-C7 -106°; C5-O6-C7-O8 -8°; O6-C7-C9-O10 163°; C7-C9-O10-H26 10°; hydrogen bond O10-H···O8 2.01 Å, 0.00
2: C1-C2-C5-O6 -180°; C2-C5-O6-C7 -165°; C5-O6-C7-O8 -5°; O6-C7-C9-O10 171°; C7-C9-O10-H26 5°; hydrogen bond O10-H···O8 1.99 Å, 0.73
3: C1-C2-C5-O6 -61°; C2-C5-O6-C7 -172°; C5-O6-C7-O8 -4°; O6-C7-C9-O10 172°; C7-C9-O10-H26 4°; hydrogen bond O10-H···O8 1.99 Å, 0.84
4: C1-C2-C5-O6 179°; C2-C5-O6-C7 107°; C5-O6-C7-O8 -2°; O6-C7-C9-O10 171°; C7-C9-O10-H26 4°; hydrogen bond O10-H···O8 1.98 Å, 5.82

**CC(=O)O[C@@H]1C=C([S@@](C)=O)C1**

1: C1-C2-O4-C5 178°; C2-O4-C5-C6 175°; C6-C7-S8-C9 -122°, 0.00
2: C1-C2-O4-C5 178°; C2-O4-C5-C6 -77°; C6-C7-S8-C9 -122°, 1.27
3: C1-C2-O4-C5 -180°; C2-O4-C5-C6 -75°; C6-C7-S8-C9 -122°, 1.27
4: C1-C2-O4-C5 -179°; C2-O4-C5-C6 -73°; C6-C7-S8-C9 19°, 5.65
5: C1-C2-O4-C5 -179°; C2-O4-C5-C6 175°; C6-C7-S8-C9 19°, 7.74

**[N-]=[N+]=NC(=O)[C@@H]1C[C@@H](C(=O)O)CO1**

1: N2-N3-C4-O5 -2°; N3-C4-C6-C7 -84°; C7-C8-C9-O10 0°; C8-C9-O11-H18 -179°, 0.00
2: N2-N3-C4-O5 -1°; N3-C4-C6-C7 77°; C7-C8-C9-O10 2°; C8-C9-O11-H18 -179°, 0.24
3: N2-N3-C4-O5 -1°; N3-C4-C6-C7 -89°; C7-C8-C9-O10 12°; C8-C9-O11-H18 -178°, 0.87
4: N2-N3-C4-O5 -1°; N3-C4-C6-C7 -86°; C7-C8-C9-O10 96°; C8-C9-O11-H18 177°, 2.05

**O=C(CCl)c1cccc(-c2ccccc2)c1**

1: O1-C2-C3-Cl4 -112°; O1-C2-C5-C6 3°; C8-C9-C10-C11 141°, 0.00
2: O1-C2-C3-Cl4 112°; O1-C2-C5-C6 174°; C8-C9-C10-C11 38°, 1.23
3: O1-C2-C3-Cl4 -1°; O1-C2-C5-C6 -178°; C8-C9-C10-C11 143°, 4.45
4: O1-C2-C3-Cl4 -1°; O1-C2-C5-C6 3°; C8-C9-C10-C11 39°, 4.56

**C#CCCO[SiH2]CC(=O)O**

1: C2-C3-C4-O5 180°; C3-C4-O5-Si6 -168°; C4-O5-Si6-C7 -72°; O5-Si6-C7-C8 78°; Si6-C7-C8-O9 -79°, 0.00
2: C2-C3-C4-O5 -65°; C3-C4-O5-Si6 133°; C4-O5-Si6-C7 79°; O5-Si6-C7-C8 -68°; Si6-C7-C8-O9 79°, 0.33
3: C2-C3-C4-O5 66°; C3-C4-O5-Si6 -134°; C4-O5-Si6-C7 -80°; O5-Si6-C7-C8 71°; Si6-C7-C8-O9 -77°, 0.34
4: C2-C3-C4-O5 175°; C3-C4-O5-Si6 105°; C4-O5-Si6-C7 -117°; O5-Si6-C7-C8 49°; Si6-C7-C8-O9 66°, 2.82
5: C2-C3-C4-O5 -179°; C3-C4-O5-Si6 -171°; C4-O5-Si6-C7 177°; O5-Si6-C7-C8 178°; Si6-C7-C8-O9 8°, 6.54

**NC(=O)C[P@@H]O**

1: H7-N1-C2-O3 -180°; N1-C2-C4-P5 -121°; C2-C4-P5-O6 -55°; C4-P5-O6-H12 34°; hydrogen bond O6-H···O3 1.86 Å, 0.00
2: H7-N1-C2-O3 10°; N1-C2-C4-P5 64°; C2-C4-P5-O6 -62°; C4-P5-O6-H12 -130°; hydrogen bond N1-H···O6 2.11 Å, 13.24
3: H7-N1-C2-O3 -179°; N1-C2-C4-P5 140°; C2-C4-P5-O6 72°; C4-P5-O6-H12 -64°; hydrogen bond O6-H···O3 2.12 Å, 16.49
4: H7-N1-C2-O3 -7°; N1-C2-C4-P5 -71°; C2-C4-P5-O6 79°; C4-P5-O6-H12 -144°, 17.65
5: H7-N1-C2-O3 5°; N1-C2-C4-P5 46°; C2-C4-P5-O6 79°; C4-P5-O6-H12 -130°, 23.17